Deprotonation enthalpies, computed (gas phase, 298.15 K, machine-learned potential, ±0.5 kcal/mol)

**O=C=C(CO)c1ccncc1**

ion formed: atom, deprotonation enthalpy (kcal/mol)
O=C=C(C[O-])c1ccncc1: O, 354.7

**CCOc1cnc(O)c(F)c1N**

CCOc1cnc([O-])c(F)c1N: O, 346.7
CCOc1cnc(O)c(F)c1[NH-]: N, 355.2